Electron affinities of radicals, calculated (isolated molecules, 298.15 K, ±0.019 eV)

radical      anion         electron affinity (eV)
COOCB([O])O  COOCB([O-])O  3.292